Geometry, calculated (gas phase, Å, at the energy minimum):

36
C11H20BNO2S
H -0.0037 -2.0484 0.7182
H -1.3590 -1.9450 -0.3771
H -1.7360 -0.7886 3.7476
H 1.6918 -0.8776 1.5945
C 2.3634 0.6476 -2.4890
O -2.0105 1.9872 0.0176
H 1.1922 1.8614 -1.1196
H -0.2208 -1.4189 3.1294
C 0.2223 0.7016 1.2644
H -2.7833 2.3535 -0.4202
H 1.1741 -0.0256 -4.2378
C -0.8870 -1.4486 0.4740
H 1.8008 -1.3274 -3.2315
H -1.5484 1.2167 2.3525
H -0.1206 1.0639 3.3573
H -0.3717 0.4956 -2.6550
C 1.6452 0.2100 1.5363
H 0.2987 1.7623 1.0144
C -0.4212 -0.0348 0.0566
H -2.1015 -0.5122 -1.8973
H -2.7185 -0.8743 1.4640
C -0.6559 0.6112 2.5201
H -2.1210 -2.4598 1.9221
O -2.4713 0.2842 -1.5035
C 1.6931 0.8904 -1.1250
B -1.6830 0.7690 -0.4983
N 0.1453 -0.3489 -2.4243
S 2.8292 0.7983 0.2782
C -1.8083 -1.4418 1.6854
H 2.4866 1.5800 -3.0366
C -1.0899 -0.8075 2.8690
H 2.0053 0.6088 2.4839
C 1.3880 -0.3195 -3.2130
H 1.1858 -1.1457 -0.8432
C 0.6416 -0.2154 -1.0469
H 3.3477 0.1983 -2.3668

Structure: OB(O)[C@]12CCCC[C@H]1CS[C@H]1CCN[C@@H]12

36
C11H20BNO2S
H -0.5529 1.6514 -1.1904
H -0.7663 2.5263 0.8565
N 1.2039 1.9454 0.8916
H 0.4781 -3.2935 -0.2001
C 2.6116 2.1589 0.4757
C -0.5456 -1.4796 0.3447
H -2.1566 0.5052 -2.6985
O -2.3835 0.0838 1.9937
H -2.8050 0.5543 -1.0698
S 2.2659 -1.8527 0.3120
B -1.5044 0.7919 1.2274
H -2.9159 0.6741 2.5333
C -0.4339 0.0674 0.2886
H -1.8823 -3.0470 -0.2983
H 1.0290 0.0563 1.8517
H 3.0855 2.9064 1.1089
H -0.5372 -1.7763 1.3974
H -3.1069 -1.7088 -2.0168
H -2.6854 -1.6449 0.3826
H 1.9961 0.0983 -1.0103
C 0.6119 -2.2202 -0.3371
C 0.9483 0.4755 0.8411
H -1.3985 -1.8111 -2.3814
H 4.1727 0.7103 -0.0798
H 3.5431 0.5271 1.5695
H 1.1135 2.2432 1.8539
H 0.1221 0.1665 -1.8193
H 0.6278 -2.0320 -1.4109
C 3.2820 0.7856 0.5410
C -2.0091 0.1240 -1.6870
H 2.6295 2.5292 -0.5505
C -2.1200 -1.3964 -1.6719
C 2.1322 -0.0809 0.0583
C -0.6487 0.5647 -1.1540
O -1.5299 2.1524 1.3201
C -1.8713 -1.9547 -0.2720

Structure: OB(O)[C@]12CCCC[C@H]1CS[C@@H]1CCN[C@H]12

17
C4H7BO5
O -0.0607 1.2165 1.4401
H 1.7009 0.1579 1.1739
C 0.8498 0.2358 1.8523
O -1.4347 1.5624 -2.5260
H 0.6856 -2.8956 2.3568
H -1.7226 1.5529 -3.4406
O -0.9719 -1.3546 1.9880
O -0.3046 -0.3365 -3.2845
C 0.2017 -1.1240 2.0094
H 1.2185 0.5413 2.8296
H -1.1206 1.9980 -0.0646
C -0.4327 1.1901 0.1398
H 0.6228 -0.4800 -0.5871
C -0.0503 0.3369 -0.8203
O 1.1506 -2.0616 2.2141
B -0.6050 0.5144 -2.2526
H 0.2733 -1.0539 -3.0280

Structure: O=C(O)CO/C=C/B(O)O